**Isomers, computed (isolated molecules, 298.15 K, machine-learned potential, ±1 kJ/mol)**

**C11H15N3O2S2**

isomer: ΔH relative to the lowest isomer listed (kJ/mol)
- O=S(=O)([C@H]1CNCCc2cncnc2C1)[C@H]1CS1: 0
- O=S(=O)([C@H]1CNCCc2cncnc2C1)[C@@H]1CS1: 12

**C12H13NO4**

- Nc1ccc(/C=C/C(=O)OCCC(=O)O)cc1: 0
- Nc1ccc(/C=C\C(=O)OCCC(=O)O)cc1: 20

**C3H2BrF3O**

- FC(F)(F)O/C=C\Br: 0
- FC(F)(F)O/C=C/Br: 4

**C9H19NO2S**

- COC[C@H](C)C[C@]1(OC)CNSC1: 0
- COC[C@H](C)C[C@@]1(OC)CNSC1: 1